Dumbbell cut from diamond, C40H46, heated, 1.5 ps at each temperature, computed:

temperature (K),bonds left from before heating,pieces,outcome
300,100%,1,holds its shape
700,100%,1,holds its shape
1100,100%,1,holds its shape
1600,100%,1,bends but holds
2200,100%,1,holds its shape

Snake cut from zinc sulfide, Zn10S10:

Root-mean-square spreads of the atoms along three axes (Å): as cut 6.7 × 1.9 × 1.1, relaxed 2.2 × 1.9 × 1.4

Energy released: 19.1 eV, ±2%

Wagon cut from copper, Cu70:

Root-mean-square spreads of the atoms along three axes (Å): as cut 4.8 × 4.1 × 2.0, relaxed 2.9 × 2.8 × 2.1

Energy released: 35.0 eV, error not measured